Vibrations (calculated, isolated molecules, harmonic):

**COc1ccc(N2C[C@H]2c2cccs2)cc1, C13H13NOS**

Harmonic vibrations (cm^-1): 30, 31, 48, 76, 107, 125, 170, 205, 248, 279, 318, 362, 389, 420, 432, 495, 515, 532, 558, 594, 610, 643, 668, 706, 713, 732, 764, 816, 818, 837, 847, 868, 910, 912, 935, 938, 968, 1000, 1027, 1060, 1079, 1085, 1100, 1120, 1127, 1153, 1181, 1183, 1193, 1213, 1244, 1255, 1281, 1309, 1331, 1344, 1374, 1426, 1452, 1480, 1491, 1506, 1506, 1518, 1551, 1587, 1632, 1666, 3018, 3085, 3113, 3134, 3156, 3184, 3186, 3206, 3207, 3216, 3219, 3223, 3253
Zero-point energy: 144.8 kcal/mol
Entropy at 298.15 K (vibrations below 60 cm^-1 counted as 60): 500.6 J/(mol K)
Rotational constants (GHz): 1.726, 0.185, 0.180

**O=C(Cc1ccco1)Oc1ccccc1, C12H10O3**

Harmonic vibrations (cm^-1): 15, 27, 35, 46, 102, 111, 225, 269, 318, 377, 405, 417, 502, 516, 601, 610, 624, 643, 696, 706, 747, 761, 791, 821, 841, 851, 878, 899, 912, 931, 944, 974, 981, 1003, 1021, 1031, 1044, 1094, 1104, 1164, 1172, 1182, 1184, 1237, 1246, 1254, 1303, 1323, 1335, 1348, 1424, 1462, 1491, 1530, 1551, 1645, 1649, 1650, 1820, 3076, 3133, 3187, 3196, 3205, 3211, 3216, 3259, 3270, 3294
Zero-point energy: 121.4 kcal/mol
Entropy at 298.15 K (vibrations below 60 cm^-1 counted as 60): 472.1 J/(mol K)
Rotational constants (GHz): 1.356, 0.322, 0.306

**C=C(C)[C@H](C#N)CCc1ccccc1, C13H15N**

Harmonic vibrations (cm^-1): 27, 37, 46, 55, 122, 142, 168, 180, 213, 242, 357, 366, 381, 412, 423, 493, 519, 559, 576, 593, 628, 713, 731, 750, 770, 797, 863, 886, 920, 927, 938, 975, 991, 1003, 1007, 1019, 1045, 1050, 1051, 1075, 1096, 1110, 1172, 1187, 1200, 1222, 1236, 1297, 1314, 1330, 1348, 1358, 1377, 1383, 1420, 1458, 1488, 1488, 1491, 1499, 1504, 1534, 1632, 1654, 1706, 2285, 3036, 3045, 3048, 3065, 3092, 3098, 3105, 3135, 3145, 3165, 3172, 3186, 3195, 3208, 3236
Zero-point energy: 154.1 kcal/mol
Entropy at 298.15 K (vibrations below 60 cm^-1 counted as 60): 490.6 J/(mol K)
Rotational constants (GHz): 1.190, 0.406, 0.377

**C=CCCC(=O)NO, C5H9NO2**

Harmonic vibrations (cm^-1): 35, 63, 91, 190, 250, 306, 369, 414, 427, 440, 494, 633, 659, 733, 859, 928, 950, 967, 991, 1019, 1032, 1075, 1123, 1205, 1251, 1294, 1322, 1356, 1368, 1439, 1458, 1486, 1498, 1560, 1693, 1738, 3050, 3054, 3104, 3111, 3137, 3149, 3240, 3574, 3615
Zero-point energy: 88.3 kcal/mol
Entropy at 298.15 K (vibrations below 60 cm^-1 counted as 60): 389.2 J/(mol K)
Rotational constants (GHz): 3.086, 1.375, 1.196

**N#C[C@](N)(CBr)C(N)=O, C4H6BrN3O**

Harmonic vibrations (cm^-1): 62, 83, 122, 134, 199, 251, 293, 330, 373, 412, 436, 477, 540, 597, 656, 697, 713, 770, 858, 903, 990, 1080, 1109, 1160, 1249, 1274, 1319, 1392, 1458, 1596, 1658, 1790, 2291, 3113, 3194, 3484, 3582, 3591, 3736
Zero-point energy: 68.6 kcal/mol
Entropy at 298.15 K (vibrations below 60 cm^-1 counted as 60): 414.9 J/(mol K)
Rotational constants (GHz): 1.737, 0.761, 0.671